Calculated tautomeric equilibria (gas phase, 298.15 K, ±1.7 kJ/mol)

| tautomer A | tautomer B | ΔH (A to B) (kJ/mol) | ΔG (A to B) (kJ/mol) |
| --- | --- | --- | --- |
| CCc1nc(C=O)co1 | CC=C1NC(C=O)=CO1 | 92.8 | 90.5 |
| CCc1nc(CN)co1 | CC=C1NC(CN)=CO1 | 100.6 | 100.1 |